## Computed geometry and vibrations of Nc1ccc2cc(O)oc2c1, C8H7NO2 (isolated molecules, Å, at the energy minimum)

18
Nc1ccc2cc(O)oc2c1 C8H7NO2
N -2.1743 1.9546 -1.4015
C -0.1750 -1.1662 -1.2207
H 2.4392 -0.3695 3.4680
O 1.0315 0.2371 1.8253
C 1.4557 -1.7281 0.7709
C -1.2403 1.0117 -0.9461
C 1.7110 -0.9468 1.8390
H -1.9814 2.8949 -1.0976
H 1.8773 -2.6972 0.5807
C -1.0387 -0.1756 -1.6672
H -0.7054 2.1204 0.8390
C -0.5642 1.2212 0.2563
C 0.2851 0.2156 0.6705
H -1.5805 -0.3183 -2.5931
H -2.3155 1.9288 -2.3979
H -0.0411 -2.0687 -1.7999
C 0.5083 -0.9755 -0.0210
O 2.5084 -1.1384 2.8952

Vibrational wavenumbers, cm⁻¹: 115, 188, 199, 238, 251, 296, 370, 384, 435, 448, 520, 583, 616, 656, 678, 696, 743, 766, 793, 821, 846, 857, 946, 957, 993, 1107, 1139, 1158, 1171, 1218, 1242, 1320, 1332, 1381, 1407, 1491, 1539, 1641, 1662, 1686, 1714, 3175, 3198, 3200, 3281, 3561, 3661, 3833
Zero-point energy: 362 kJ/mol
Entropy at 298.15 K (vibrations below 60 cm^-1 counted as 60): 383.0 J/(mol K)
Rotational constants (GHz): 3.298, 0.725, 0.595